# Conformers of CC#Cc1ccc(SCOC(F)(F)F)c(Cl)c1, calculated (isolated molecules, atoms numbered as in the SMILES, hydrogens last, from a machine-learned potential, ±0.1 kcal/mol)

{"conformer": "1", "shape": "C6-C7-S8-C9 -106°; C7-S8-C9-O10 68°; S8-C9-O10-C11 -132°; C9-O10-C11-F12 -61°", "energy_above_the_lowest_kcal_per_mol": 0.00}
{"conformer": "2", "shape": "C6-C7-S8-C9 -108°; C7-S8-C9-O10 71°; S8-C9-O10-C11 94°; C9-O10-C11-F12 -56°", "energy_above_the_lowest_kcal_per_mol": 0.22}
{"conformer": "3", "shape": "C6-C7-S8-C9 118°; C7-S8-C9-O10 -95°; S8-C9-O10-C11 89°; C9-O10-C11-F12 -70°", "energy_above_the_lowest_kcal_per_mol": 0.72}
{"conformer": "4", "shape": "C6-C7-S8-C9 -82°; C7-S8-C9-O10 -72°; S8-C9-O10-C11 157°; C9-O10-C11-F12 56°", "energy_above_the_lowest_kcal_per_mol": 1.58}
{"conformer": "5", "shape": "C6-C7-S8-C9 82°; C7-S8-C9-O10 72°; S8-C9-O10-C11 -168°; C9-O10-C11-F12 -177°", "energy_above_the_lowest_kcal_per_mol": 1.59}